# Conformers (calculated, gas phase, atoms numbered as in the SMILES, hydrogens last, machine-learned potential, ±0.1 kcal/mol)

## CC(C)(C)[C@@H](C#N)Cc1ccc([N+](=O)[O-])cc1

conformer: shape | relative energy (kcal/mol)
1: C1-C2-C5-C6 57°; C2-C5-C8-C9 171°; C5-C8-C9-C10 92°; C11-C12-N13-O14 -179° | 0.00
2: C1-C2-C5-C6 64°; C2-C5-C8-C9 -62°; C5-C8-C9-C10 -68°; C11-C12-N13-O14 179° | 1.45
3: C1-C2-C5-C6 174°; C2-C5-C8-C9 75°; C5-C8-C9-C10 57°; C11-C12-N13-O14 179° | 2.18

## C[C@@H](Br)CN

1: C1-C2-C4-N5 177°; C2-C4-N5-H12 58° | 0.00
2: C1-C2-C4-N5 173°; C2-C4-N5-H12 -176° | 0.04
3: C1-C2-C4-N5 -59°; C2-C4-N5-H12 60° | 0.44
4: C1-C2-C4-N5 -56°; C2-C4-N5-H12 -69° | 0.50
5: C1-C2-C4-N5 63°; C2-C4-N5-H12 -84° | 0.99

## CS[C@@H]1C[C@@H](C(N)=O)C[C@@H]2CSC[C@H](F)C[C@@H]21

1: C1-S2-C3-C4 -172°; C4-C5-C6-N7 -53°; C5-C6-N7-H25 -176°; S2 on C3 equatorial; C6 on C5 axial; C11 on C10 equatorial; C16 on C17 axial | 0.00
2: C1-S2-C3-C4 -78°; C4-C5-C6-N7 -58°; C5-C6-N7-H25 -171°; S2 on C3 equatorial; C6 on C5 axial; C11 on C10 equatorial; C16 on C17 axial | 0.57
3: C1-S2-C3-C4 -169°; C4-C5-C6-N7 180°; C5-C6-N7-H25 15°; S2 on C3 equatorial; C6 on C5 axial; C11 on C10 equatorial; C16 on C17 axial | 0.92
4: C1-S2-C3-C4 -163°; C4-C5-C6-N7 -172°; C5-C6-N7-H25 14°; S2 on C3 equatorial; C6 on C5 axial; C11 on C10 equatorial; C16 on C17 axial | 0.93
5: C1-S2-C3-C4 -77°; C4-C5-C6-N7 177°; C5-C6-N7-H25 170°; S2 on C3 equatorial; C6 on C5 axial; C11 on C10 equatorial; C16 on C17 axial | 3.75

## O=C(c1nc[nH]c1Cl)[C@@]12CCNC[C@@H]1OCC2

1: O1-C2-C3-N4 -177°; O1-C2-C9-C10 -114°; C2 on C9 axial; C17 on C9 equatorial; O15 on C14 axial | 0.00
2: O1-C2-C3-N4 -177°; O1-C2-C9-C10 115°; C2 on C9 equatorial; C17 on C9 axial; O15 on C14 equatorial | 1.82
3: O1-C2-C3-N4 -179°; O1-C2-C9-C10 -113°; C2 on C9 axial; C17 on C9 equatorial; O15 on C14 axial | 2.00
4: O1-C2-C3-N4 176°; O1-C2-C9-C10 2°; C2 on C9 axial; C17 on C9 equatorial; O15 on C14 axial | 2.95

## C[Si](C)(C)[C@@H]1CCC[C@@H](C(=O)Cc2nncs2)[C@@]1(CO)[Si](C)(C)C

1: C1-Si2-C5-C6 -150°; C8-C9-C10-O11 54°; C9-C10-C12-C13 -120°; C10-C12-C13-N14 104°; C9-C18-C19-O20 -47°; Si2 on C5 axial; C10 on C9 equatorial; C19 on C18 equatorial; Si21 on C18 axial; hydrogen bond O20-H···N14 2.03 Å | 0.00
2: C1-Si2-C5-C6 -32°; C8-C9-C10-O11 61°; C9-C10-C12-C13 -16°; C10-C12-C13-N14 -78°; C9-C18-C19-O20 55°; Si2 on C5 axial; C10 on C9 equatorial; C19 on C18 equatorial; Si21 on C18 axial; hydrogen bond O20-H···N14 1.98 Å | 0.65
3: C1-Si2-C5-C6 84°; C8-C9-C10-O11 47°; C9-C10-C12-C13 37°; C10-C12-C13-N14 -95°; C9-C18-C19-O20 -60°; Si2 on C5 axial; C10 on C9 equatorial; C19 on C18 equatorial; Si21 on C18 axial; hydrogen bond O20-H···N14 2.00 Å | 1.93
4: C1-Si2-C5-C6 85°; C8-C9-C10-O11 67°; C9-C10-C12-C13 59°; C10-C12-C13-N14 -96°; C9-C18-C19-O20 -179°; Si2 on C5 axial; C10 on C9 equatorial; C19 on C18 equatorial; Si21 on C18 axial | 2.56
5: C1-Si2-C5-C6 -34°; C8-C9-C10-O11 44°; C9-C10-C12-C13 -147°; C10-C12-C13-N14 138°; C9-C18-C19-O20 -180°; Si2 on C5 axial; C10 on C9 equatorial; C19 on C18 equatorial; Si21 on C18 axial | 3.36

## C[Si](C)(C)[C@@H]1CCC[C@@H](C(=O)Cc2nncs2)[C@]1(CO)[Si](C)(C)C

1: C1-Si2-C5-C6 179°; C8-C9-C10-O11 53°; C9-C10-C12-C13 -131°; C10-C12-C13-N14 99°; C9-C18-C19-O20 -55°; Si2 on C5 equatorial; C10 on C9 axial; C19 on C18 equatorial; Si21 on C18 axial; hydrogen bond O20-H···N14 2.02 Å | 0.00
2: C1-Si2-C5-C6 49°; C8-C9-C10-O11 64°; C9-C10-C12-C13 -63°; C10-C12-C13-N14 77°; C9-C18-C19-O20 57°; Si2 on C5 equatorial; C10 on C9 axial; C19 on C18 equatorial; Si21 on C18 axial | 3.22
3: C1-Si2-C5-C6 178°; C8-C9-C10-O11 65°; C9-C10-C12-C13 30°; C10-C12-C13-N14 63°; C9-C18-C19-O20 -49°; Si2 on C5 equatorial; C10 on C9 axial; C19 on C18 equatorial; Si21 on C18 axial | 4.16
4: C1-Si2-C5-C6 -63°; C8-C9-C10-O11 98°; C9-C10-C12-C13 -18°; C10-C12-C13-N14 91°; C9-C18-C19-O20 -85°; hydrogen bond O20-H···O11 1.85 Å | 6.05
5: C1-Si2-C5-C6 -179°; C8-C9-C10-O11 75°; C9-C10-C12-C13 85°; C10-C12-C13-N14 -110°; C9-C18-C19-O20 59°; hydrogen bond O20-H···O11 1.98 Å | 6.61